Geometry, computed (gas phase, Å, at the energy minimum):

30
C11H13N2O3P
C -1.139 2.147 -2.115
H -1.528 1.214 -2.520
H 0.952 4.089 -1.294
H 1.718 4.562 -2.829
C 0.529 -3.204 1.166
O -0.697 2.910 0.109
N 0.255 -4.887 2.939
O 1.015 -5.606 2.309
C -0.887 -2.718 3.086
H -1.307 -3.043 4.025
C -1.161 -1.467 2.549
C -0.780 1.991 -0.676
H 1.377 0.520 -2.833
H 1.819 1.647 -1.537
N -0.439 0.659 -0.314
O -0.275 -5.187 3.998
P 0.291 2.666 -3.199
C 0.795 4.217 -2.364
H -1.562 0.887 1.401
H 0.666 -1.640 -0.301
H 1.178 -3.901 0.659
H -1.812 -0.786 3.080
H 2.536 1.813 -3.151
C -0.602 -1.081 1.332
H 0.034 4.980 -2.520
C 1.628 1.555 -2.607
C -0.909 0.251 0.799
C 0.243 -1.956 0.642
C -0.046 -3.561 2.380
H -1.890 2.930 -2.213
SMILES: CP(C)CC(=O)/N=C/c1ccc([N+](=O)[O-])cc1

30
C11H13N2O3P
C 0.766 -0.692 2.910
O 2.861 2.159 3.151
H -2.976 -1.338 1.485
O -2.321 1.617 -1.255
P 0.248 -0.824 -1.706
C 0.805 -1.666 -3.238
C -1.459 -0.364 -2.288
H 0.651 1.525 -1.243
H 0.949 1.173 -2.954
C -0.432 -1.064 2.322
H 0.907 2.530 1.842
C 1.072 0.799 -1.937
C -1.139 -0.167 1.517
N -2.830 -0.396 -0.280
H 1.341 -1.373 3.517
H 1.871 -1.875 -3.158
C -2.200 0.412 -1.235
C -0.667 1.137 1.348
N 2.489 1.010 3.328
H -1.986 -1.297 -2.494
C 0.523 1.528 1.948
H 2.134 0.696 -1.718
H -0.813 -2.066 2.468
H -1.234 1.843 0.761
H 0.284 -2.616 -3.346
H 0.630 -1.056 -4.125
O 3.091 0.172 3.984
C 1.222 0.601 2.704
H -1.402 0.242 -3.192
C -2.385 -0.650 0.883
SMILES: CP(C)CC(=O)/N=C\c1ccc([N+](=O)[O-])cc1

17
C5H6N2O3S
S -1.675 -0.896 -1.308
O 2.792 -0.228 -0.794
H 0.573 -1.803 -1.058
C 2.262 0.650 1.365
N 0.331 0.234 3.079
N 0.559 0.166 -0.336
O -2.227 -2.029 -0.633
H -2.178 0.542 0.479
C 1.941 0.112 -0.020
O -1.720 -0.805 -2.734
C 1.190 0.426 2.331
H 3.189 0.197 1.705
C -2.318 0.577 -0.597
H -3.375 0.565 -0.852
H 2.428 1.724 1.264
H -1.822 1.436 -1.038
C 0.048 -0.868 -0.855
SMILES: CS(=O)(=O)/C=N/C(=O)CC#N